Deprotonation enthalpies of C#CC(N)C(=O)NCC(C)(C)C (computed, gas phase, 298.15 K, from a machine-learned potential, ±2 kJ/mol):

ion formed,atom,deprotonation enthalpy (kJ/mol)
C#CC(N)C(=O)[N-]CC(C)(C)C,N,1470.4
C#C[C-](N)C(=O)NCC(C)(C)C,C,1486.6
[C-]#CC(N)C(=O)NCC(C)(C)C,C,1523.5
C#CC([NH-])C(=O)NCC(C)(C)C,N,1551.7